Isomers, computed (gas phase, 298.15 K, from a machine-learned potential, ±2 kJ/mol):

C18H25NO3S:

| isomer | relative enthalpy (kJ/mol) |
| --- | --- |
| CN(C)C1(C(=O)O[C@H]2CS[C@@H](Oc3ccccc3)C2)CCCC1 | 0.0 |
| CN(C)C1(C(=O)O[C@H]2CS[C@H](Oc3ccccc3)C2)CCCC1 | 0.7 |

C8H10BNO5:

| isomer | relative enthalpy (kJ/mol) |
| --- | --- |
| O=C(O)[C@H](NB(O)O)Oc1ccccc1 | 0.0 |
| CC(=O)[C@H]1COc2c1cc(O)n2B(O)O | 123.4 |
| COC(=O)c1c(NO)cccc1B(O)O | 232.1 |